Reaction enthalpies from bond strengths, computed (gas phase, 298.15 K, bond dissociation enthalpies in kcal/mol, ±0.6 kcal/mol):

N#Cc1nc(Cc2ccccc2)co1 + hydrogen peroxide (OO) → Oc1nc(Cc2ccccc2)co1 + N#CO; broken C-C in N#Cc1nc(Cc2ccccc2)co1 133.4, O-O in hydrogen peroxide (OO) 50.1; formed C-O in Oc1nc(Cc2ccccc2)co1 121.5, C-O in N#CO 117.6; ΔH 183.5 - 239.1 = -55.6 kcal/mol

N#Cc1nc(Cl)co1 + hydrogen ([H][H]) → Clc1cocn1 + hydrogen cyanide (C#N); broken C-C in N#Cc1nc(Cl)co1 132.8, H-H in hydrogen ([H][H]) 104.1; formed C-H in Clc1cocn1 119.6, C-H in hydrogen cyanide (C#N) 126.3; ΔH 236.9 - 245.9 = -9.0 kcal/mol

N#Cc1nc(F)co1 + hydrogen chloride (Cl) → Fc1coc(Cl)n1 + hydrogen cyanide (C#N); broken C-C in N#Cc1nc(F)co1 132.9, Cl-H in hydrogen chloride (Cl) 103.0; formed C-Cl in Fc1coc(Cl)n1 99.7, C-H in hydrogen cyanide (C#N) 126.3; ΔH 235.9 - 226.0 = 9.9 kcal/mol

NC(=O)c1coc(-c2ccccc2)n1 + hydrogen sulfide (S) → thiophenol (Sc1ccccc1) + NC(=O)c1cocn1; broken C-C in NC(=O)c1coc(-c2ccccc2)n1 128.5, S-H in hydrogen sulfide (S) 90.9; formed C-S in thiophenol (Sc1ccccc1) 87.6, C-H in NC(=O)c1cocn1 119.4; ΔH 219.4 - 207.0 = 12.4 kcal/mol

NC(=O)c1coc(C2CC2)n1 + chlorine (ClCl) → NC(=O)c1coc(Cl)n1 + chlorocyclopropane (ClC1CC1); broken C-C in NC(=O)c1coc(C2CC2)n1 123.6, Cl-Cl in chlorine (ClCl) 57.8; formed C-Cl in NC(=O)c1coc(Cl)n1 99.6, C-Cl in chlorocyclopropane (ClC1CC1) 91.7; ΔH 181.4 - 191.3 = -9.9 kcal/mol